**Heats of reaction (computed, gas phase, 298.15 K, from a machine-learned potential, ±0.03 eV)**

reaction,type,ΔH (eV),ΔG (eV)
CC(C)CC(N)CN(C)C → CN(C)CC(N)CC1CC1 + [H][H],reverse of the opening of the three-membered ring with hydrogen,1.644,1.293
CO + O=C(O)c1ccc2nc([N+](=O)[O-])[nH]c2c1 → COC(=O)c1ccc2nc([N+](=O)[O-])[nH]c2c1 + O,reverse of the hydrolysis of the C(=O)-O bond,-0.225,-0.168